Bond lengths and angles (computed, isolated molecules, atoms numbered as in the SMILES, hydrogens last)

COC(=O)c1cc2cccc(O)c2[nH]1:

bond,length (Å)
C1-O2,1.432
O2-C3,1.337
C3=O4,1.210
C3-C5,1.462
C5:C6,1.374
C6:C7,1.427
C7:C8,1.408
C8:C9,1.377
C9:C10,1.413
C10:C11,1.377
C11-O12,1.365
C11:C13,1.398
C13:N14,1.363
N14:C5,1.373
C13:C7,1.410

angle,value (degrees)
C1-O2-C3,114.2
O2-C3-O4,124.2
O2-C3-C5,112.4
O4-C3-C5,123.4
C3-C5-C6,131.8
C3-C5-N14,118.3
C6-C5-N14,109.9
C5-C6-C7,106.7
C6-C7-C8,134.2
C6-C7-C13,106.3
C8-C7-C13,119.4
C7-C8-C9,118.3
C8-C9-C10,121.7
C9-C10-C11,120.8

O[C@H](/C=C\C1CC1)C(F)(F)F:

bond,length (Å)
O1-C2,1.413
C2-C3,1.504
C3=C4,1.337
C4-C5,1.468
C5-C6,1.512
C6-C7,1.494
C2-C8,1.520
C8-F9,1.338
C8-F10,1.340
C8-F11,1.330
C7-C5,1.512

angle,value (degrees)
O1-C2-C3,113.6
O1-C2-C8,109.1
C3-C2-C8,110.5
C2-C3-C4,122.7
C3-C4-C5,125.9
C4-C5-C6,118.3
C4-C5-C7,118.1
C6-C5-C7,59.2
C5-C6-C7,60.4
C6-C7-C5,60.4
C2-C8-F9,110.8
C2-C8-F10,111.3
C2-C8-F11,111.8
F9-C8-F10,107.5

CCOCCOc1nnnn1CO:

bond,length (Å)
C1-C2,1.508
C2-O3,1.426
O3-C4,1.414
C4-C5,1.507
C5-O6,1.439
O6-C7,1.331
C7:N8,1.307
N8:N9,1.369
N9:N10,1.287
N10:N11,1.352
N11-C12,1.452
C12-O13,1.391
N11:C7,1.339

angle,value (degrees)
C1-C2-O3,108.6
C2-O3-C4,111.6
O3-C4-C5,108.8
C4-C5-O6,110.6
C5-O6-C7,114.5
O6-C7-N8,129.8
O6-C7-N11,119.8
N8-C7-N11,110.4
C7-N8-N9,104.4
N8-N9-N10,111.5
N9-N10-N11,106.5
N10-N11-C12,124.8
N10-N11-C7,107.2
C12-N11-C7,126.8

CC/N=C/C=C\[SiH3]:

bond,length (Å)
C1-C2,1.520
C2-N3,1.449
N3=C4,1.272
C4-C5,1.465
C5=C6,1.344
C6-Si7,1.873

angle,value (degrees)
C1-C2-N3,110.1
C2-N3-C4,118.6
N3-C4-C5,120.0
C4-C5-C6,122.2
C5-C6-Si7,125.9

CC/N=C\C=C\[SiH3]:

bond,length (Å)
C1-C2,1.521
C2-N3,1.457
N3=C4,1.276
C4-C5,1.468
C5=C6,1.345
C6-Si7,1.856

angle,value (degrees)
C1-C2-N3,109.9
C2-N3-C4,119.5
N3-C4-C5,128.9
C4-C5-C6,121.4
C5-C6-Si7,123.2

C=C(C)[C@H](c1ccccc1)S(C)(=O)=O:

bond,length (Å)
C1=C2,1.335
C2-C3,1.499
C2-C4,1.516
C4-C5,1.510
C5:C6,1.395
C6:C7,1.390
C7:C8,1.390
C8:C9,1.391
C9:C10,1.390
C4-S11,1.811
S11-C12,1.768
S11=O13,1.437
S11=O14,1.433
C10:C5,1.397

angle,value (degrees)
C1-C2-C3,122.4
C1-C2-C4,118.5
C3-C2-C4,119.0
C2-C4-C5,115.7
C2-C4-S11,108.4
C5-C4-S11,112.9
C4-C5-C6,118.1
C4-C5-C10,123.0
C6-C5-C10,118.9
C5-C6-C7,120.8
C6-C7-C8,119.9
C7-C8-C9,119.6
C8-C9-C10,120.5
C9-C10-C5,120.2